**Reaction energies (calculated, isolated molecules, 298.15 K, ±0.8 kcal/mol)**

reaction	type	ΔH (kcal/mol)	Gibbs energy of reaction (kcal/mol)
CC(=O)OC(=O)Cc1ccc(F)cc1 + nitric acid (O[N+](=O)[O-]) -> CC(=O)OC(=O)Cc1ccc(F)c([N+](=O)[O-])c1 + water (O)	nitration of the aromatic ring with nitric acid	-22.3	-20.8
CC(=O)OC(=O)Cc1ccc(F)cc1 + chlorine (ClCl) -> O=C(CCl)OC(=O)Cc1ccc(F)cc1 + hydrogen chloride (Cl)	chlorination of a saturated carbon	-22.8	-21.5
CC(=O)OC(=O)Cc1ccc(F)cc1 + nitric acid (O[N+](=O)[O-]) -> CC(=O)OC(=O)Cc1ccc(F)cc1[N+](=O)[O-] + water (O)	nitration of the aromatic ring with nitric acid	-27.5	-25.2
CC(=O)OC(=O)Cc1ccc(F)cc1 + chlorine (ClCl) -> CC(=O)OC(=O)Cc1ccc(F)cc1Cl + hydrogen chloride (Cl)	chlorination of the aromatic ring	-29.2	-28.3
CC(=O)OC(=O)Cc1ccc([N+](=O)[O-])cc1 + water (O) -> acetic acid (CC(=O)O) + O=C(O)Cc1ccc([N+](=O)[O-])cc1	hydrolysis of the C(=O)-O bond	-9.4	-11.3
CC(=O)OC(=O)Cc1ccc([N+](=O)[O-])cc1 + nitric acid (O[N+](=O)[O-]) -> CC(=O)OC(=O)Cc1ccc([N+](=O)[O-])cc1[N+](=O)[O-] + water (O)	nitration of the aromatic ring with nitric acid	-26.2	-23.9
CC(=O)OC(=O)Cc1ccc([N+](=O)[O-])cc1 + chlorine (ClCl) -> O=C(CCl)OC(=O)Cc1ccc([N+](=O)[O-])cc1 + hydrogen chloride (Cl)	chlorination of a saturated carbon	-22.8	-21.4
CC(=O)OC(=O)Cc1ccc([N+](=O)[O-])cc1 + nitric acid (O[N+](=O)[O-]) -> CC(=O)OC(=O)Cc1ccc([N+](=O)[O-])c([N+](=O)[O-])c1 + water (O)	nitration of the aromatic ring with nitric acid	-18.8	-17.1
CC(=O)OC(=O)Cc1ccccc1 + chlorine (ClCl) -> CC(=O)OC(=O)Cc1ccc(Cl)cc1 + hydrogen chloride (Cl)	chlorination of the aromatic ring	-29.1	-28.5
CC(=O)OC(=O)Cc1ccccc1 + nitric acid (O[N+](=O)[O-]) -> CC(=O)OC(=O)Cc1ccc([N+](=O)[O-])cc1 + water (O)	nitration of the aromatic ring with nitric acid	-29.8	-28.3
CC(=O)OC(=O)Cc1ccccc1 + chlorine (ClCl) -> CC(=O)OC(=O)C(Cl)c1ccccc1 + hydrogen chloride (Cl)	chlorination of a saturated carbon	-24.1	-23.5
CC(=O)OC(=O)Cc1ccccc1 + water (O) -> acetic acid (CC(=O)O) + carboxymethylbenzene (O=C(O)Cc1ccccc1)	hydrolysis of the C(=O)-O bond	-8.9	-10.7
CC(=O)OC(=O)Cc1ccco1 + nitric acid (O[N+](=O)[O-]) -> CC(=O)OC(=O)Cc1cc([N+](=O)[O-])co1 + water (O)	nitration of the aromatic ring with nitric acid	-26.4	-25.0
CC(=O)OC(=O)Cc1ccco1 + chlorine (ClCl) -> O=C(CCl)OC(=O)Cc1ccco1 + hydrogen chloride (Cl)	chlorination of a saturated carbon	-22.9	-21.8
CC(=O)OC(=O)Cc1ccco1 + nitric acid (O[N+](=O)[O-]) -> CC(=O)OC(=O)Cc1occc1[N+](=O)[O-] + water (O)	nitration of the aromatic ring with nitric acid	-27.8	-25.8
CC(=O)OC(=O)Cc1ccco1 + water (O) -> acetic acid (CC(=O)O) + 2-carboxymethylfuran (O=C(O)Cc1ccco1)	hydrolysis of the C(=O)-O bond	-8.7	-10.5
CC(C)CC(=O)OC(=O)CC(C)C + water (O) -> 2 CC(C)CC(=O)O	hydrolysis of the C(=O)-O bond	-10.2	-11.8
CC(C)CC(=O)OC(=O)CC(C)C + chlorine (ClCl) -> CC(C)CC(=O)OC(=O)C(Cl)C(C)C + hydrogen chloride (Cl)	chlorination of a saturated carbon	-26.3	-25.5
CC(C)CC(=O)OC(=O)CC(C)C + methane (C) -> propane (CCC) + CCC(=O)OC(=O)CC(C)C	exchange of groups with methane	4.8	2.3
CC(C)CC(=O)OC(=O)CC(C)C + chlorine (ClCl) -> CC(C)CC(=O)OC(=O)CC(C)(C)Cl + hydrogen chloride (Cl)	chlorination of a saturated carbon	-31.8	-30.6
CC(C)CC(=O)OC(=O)C[SiH3] + chlorine (ClCl) -> CC(C)(Cl)CC(=O)OC(=O)C[SiH3] + hydrogen chloride (Cl)	chlorination of a saturated carbon	-31.4	-30.6
CC(C)CC(=O)OC(=O)C[SiH3] + water (O) -> CC(C)CC(=O)O + O=C(O)C[SiH3]	hydrolysis of the C(=O)-O bond	-9.1	-10.8
CC(C)CC(=O)OC(=O)C[SiH3] + methane (C) -> CC(=O)OC(=O)CC(C)C + C[SiH3]	exchange of groups with methane	1.4	-0.7
CC(C)CC(=O)OC(=O)C[SiH3] + methane (C) -> ethane (CC) + CCCC(=O)OC(=O)C[SiH3]	exchange of groups with methane	4.5	3.8
CC(C)CC(=O)OC(=O)Cc1ccc(N)cc1 + chlorine (ClCl) -> CC(C)CC(=O)OC(=O)Cc1ccc(N)c(Cl)c1 + hydrogen chloride (Cl)	chlorination of the aromatic ring	-30.2	-29.3
CC(C)CC(=O)OC(=O)Cc1ccc(N)cc1 + water (O) -> CC(C)CC(=O)O + Nc1ccc(CC(=O)O)cc1	hydrolysis of the C(=O)-O bond	-8.6	-11.0
CC(C)CC(=O)OC(=O)Cc1ccc(N)cc1 + chlorine (ClCl) -> CC(C)(Cl)CC(=O)OC(=O)Cc1ccc(N)cc1 + hydrogen chloride (Cl)	chlorination of a saturated carbon	-32.9	-31.4
CC(C)CC(=O)OC(=O)Cc1ccc(N)cc1 + nitric acid (O[N+](=O)[O-]) -> CC(C)CC(=O)OC(=O)Cc1ccc(N)cc1[N+](=O)[O-] + water (O)	nitration of the aromatic ring with nitric acid	-29.3	-27.1
CCC(=O)OC(C)=O + water (O) -> acetic acid (CC(=O)O) + propionic acid (CCC(=O)O)	hydrolysis of the C(=O)-O bond	-10.7	-12.1
CCC(=O)OC(C)=O + chlorine (ClCl) -> CC(=O)OC(=O)CCCl + hydrogen chloride (Cl)	chlorination of a saturated carbon	-27.4	-26.5
CCC(=O)OC(C)=O + methane (C) -> ethane (CC) + acetic anhydride (CC(=O)OC(C)=O)	exchange of groups with methane	2.9	1.8
CCC(=O)OC(C)=O + chlorine (ClCl) -> CC(=O)OC(=O)C(C)Cl + hydrogen chloride (Cl)	chlorination of a saturated carbon	-26.7	-25.8
CCCC(=O)OC(=O)CC(=O)OC + chlorine (ClCl) -> CCCC(=O)OC(=O)C(Cl)C(=O)OC + hydrogen chloride (Cl)	chlorination of a saturated carbon	-19.3	-19.2
CCCC(=O)OC(=O)CC(=O)OC + water (O) -> CCCC(=O)OC(=O)CC(=O)O + methanol (CO)	hydrolysis of the C(=O)-O bond	6.3	4.5
CCCC(=O)OC(=O)CC(=O)OC + chlorine (ClCl) -> CCC(Cl)C(=O)OC(=O)CC(=O)OC + hydrogen chloride (Cl)	chlorination of a saturated carbon	-25.4	-24.4
CCCC(=O)OC(=O)CC(=O)OC + methane (C) -> butane (CCCC) + COC(=O)CC(=O)OC=O	exchange of groups with methane	9.9	7.0
CCCC(=O)OC(=O)CCc1ccccc1 + chlorine (ClCl) -> O=C(CCCCl)OC(=O)CCc1ccccc1 + hydrogen chloride (Cl)	chlorination of a saturated carbon	-27.0	-26.1
CCCC(=O)OC(=O)CCc1ccccc1 + chlorine (ClCl) -> CCCC(=O)OC(=O)CCc1ccccc1Cl + hydrogen chloride (Cl)	chlorination of the aromatic ring	-29.2	-28.5
CCCC(=O)OC(=O)CCc1ccccc1 + chlorine (ClCl) -> CCCC(=O)OC(=O)CCc1cccc(Cl)c1 + hydrogen chloride (Cl)	chlorination of the aromatic ring	-29.0	-28.7
CCCC(=O)OC(=O)CCc1ccccc1 + methane (C) -> CCCC(=O)OC=O + CCCc1ccccc1	exchange of groups with methane	9.0	4.8
CCCC(=O)OC(=O)CN + water (O) -> CCCC(=O)O + glycine (NCC(=O)O)	hydrolysis of the C(=O)-O bond	-10.3	-11.6
CCCC(=O)OC(=O)CN + chlorine (ClCl) -> CC(Cl)CC(=O)OC(=O)CN + hydrogen chloride (Cl)	chlorination of a saturated carbon	-30.3	-29.6
CCCC(=O)OC(=O)CN + methane (C) -> ethane (CC) + CCC(=O)OC(=O)CN	exchange of groups with methane	3.2	1.9
CCCC(=O)OC(=O)CN + chlorine (ClCl) -> CCCC(=O)OC(=O)C(N)Cl + hydrogen chloride (Cl)	chlorination of a saturated carbon	-30.0	-28.5
CCCC(=O)OC(=O)COc1ccccc1 + chlorine (ClCl) -> CCCC(=O)OC(=O)COc1ccc(Cl)cc1 + hydrogen chloride (Cl)	chlorination of the aromatic ring	-29.2	-28.5
CCCC(=O)OC(=O)COc1ccccc1 + methane (C) -> ethane (CC) + CCC(=O)OC(=O)COc1ccccc1	exchange of groups with methane	2.0	0.9
CCCC(=O)OC(=O)COc1ccccc1 + chlorine (ClCl) -> CCCC(=O)OC(=O)COc1cccc(Cl)c1 + hydrogen chloride (Cl)	chlorination of the aromatic ring	-28.1	-27.7
CCCC(=O)OC(=O)COc1ccccc1 + nitric acid (O[N+](=O)[O-]) -> CCCC(=O)OC(=O)COc1cccc([N+](=O)[O-])c1 + water (O)	nitration of the aromatic ring with nitric acid	-29.0	-27.2